Computed enthalpies of homolysis (isolated molecules, 298.15 K, from a machine-learned potential, ±1.9 kJ/mol):

CC1(Br)NC1C(F)(F)F

bond,radicals formed,enthalpy of homolysis (kJ/mol)
C-Br,C[C]1NC1C(F)(F)F + [Br],304
C-C,[CH3] + FC(F)(F)C1N[C]1Br,400
N-H,CC1(Br)[N]C1C(F)(F)F + [H],410
C-C,CC1(Br)[CH]N1 + F[C](F)F,422
C-H,[CH2]C1(Br)NC1C(F)(F)F + [H],424
C-H,CC1(Br)N[C]1C(F)(F)F + [H],438
C-F,CC1(Br)NC1[C](F)F + [F],524

CC1(C#N)CNCS1

bond,radicals formed,enthalpy of homolysis (kJ/mol)
C-C,[CH3] + N#C[C]1CNCS1,311
C-H,CC1(C#N)CN[CH]S1 + [H],383
N-H,CC1(C#N)C[N]CS1 + [H],403
C-H,CC1(C#N)[CH]NCS1 + [H],404
C-H,[CH2]C1(C#N)CNCS1 + [H],424
C-C,C[C]1CNCS1 + [C]#N,461

CC1(C#N)NC1Br

bond,radicals formed,enthalpy of homolysis (kJ/mol)
C-Br,CC1(C#N)[CH]N1 + [Br],306
C-C,[CH3] + N#C[C]1NC1Br,387
N-H,CC1(C#N)[N]C1Br + [H],410
C-H,[CH2]C1(C#N)NC1Br + [H],424
C-H,CC1(C#N)N[C]1Br + [H],427
C-C,C[C]1NC1Br + [C]#N,501